Calculated interaction energies (isolated molecules, molecules kept rigid in the shapes that they have in contact, zero with the same shapes far apart, ±0.4 kJ/mol)

**hydronium ([OH3+]) and cyclopentane (C1CCCC1), H···C**

{"distance_angstrom": 1.46, "interaction_energy_kj_per_mol": -30}
{"distance_angstrom": 1.66, "interaction_energy_kj_per_mol": -63}
{"distance_angstrom": 1.86, "interaction_energy_kj_per_mol": -71}
{"distance_angstrom": 2.06, "interaction_energy_kj_per_mol": -67}
{"distance_angstrom": 2.26, "interaction_energy_kj_per_mol": -58}
{"distance_angstrom": 2.56, "interaction_energy_kj_per_mol": -45}
{"distance_angstrom": 2.86, "interaction_energy_kj_per_mol": -34}
{"distance_angstrom": 3.36, "interaction_energy_kj_per_mol": -21}
{"distance_angstrom": 3.86, "interaction_energy_kj_per_mol": -14}
{"distance_angstrom": 4.86, "interaction_energy_kj_per_mol": -7}
{"distance_angstrom": 5.86, "interaction_energy_kj_per_mol": -4}
{"distance_angstrom": 7.86, "interaction_energy_kj_per_mol": -2}

**CC(C)[C@@H](C)Cl and formamide (NC=O), Cl···H**

{"distance_angstrom": 2.04, "interaction_energy_kj_per_mol": -13}
{"distance_angstrom": 2.24, "interaction_energy_kj_per_mol": -26}
{"distance_angstrom": 2.44, "interaction_energy_kj_per_mol": -29}
{"distance_angstrom": 2.64, "interaction_energy_kj_per_mol": -27}
{"distance_angstrom": 2.84, "interaction_energy_kj_per_mol": -24}
{"distance_angstrom": 3.14, "interaction_energy_kj_per_mol": -19}
{"distance_angstrom": 3.44, "interaction_energy_kj_per_mol": -15}
{"distance_angstrom": 3.94, "interaction_energy_kj_per_mol": -9}
{"distance_angstrom": 4.44, "interaction_energy_kj_per_mol": -6}
{"distance_angstrom": 5.44, "interaction_energy_kj_per_mol": -3}
{"distance_angstrom": 6.44, "interaction_energy_kj_per_mol": -2}
{"distance_angstrom": 8.44, "interaction_energy_kj_per_mol": -1}

**ammonium ([NH4+]) and ethane (CC), H···C**

{"distance_angstrom": 1.72, "interaction_energy_kj_per_mol": -11}
{"distance_angstrom": 1.92, "interaction_energy_kj_per_mol": -26}
{"distance_angstrom": 2.12, "interaction_energy_kj_per_mol": -29}
{"distance_angstrom": 2.32, "interaction_energy_kj_per_mol": -27}
{"distance_angstrom": 2.52, "interaction_energy_kj_per_mol": -24}
{"distance_angstrom": 2.82, "interaction_energy_kj_per_mol": -18}
{"distance_angstrom": 3.12, "interaction_energy_kj_per_mol": -14}
{"distance_angstrom": 3.62, "interaction_energy_kj_per_mol": -9}
{"distance_angstrom": 4.12, "interaction_energy_kj_per_mol": -6}
{"distance_angstrom": 5.12, "interaction_energy_kj_per_mol": -3}
{"distance_angstrom": 6.12, "interaction_energy_kj_per_mol": -2}
{"distance_angstrom": 8.12, "interaction_energy_kj_per_mol": -1}

**C=NCCN and hydrogen sulfide (S), N···S**

{"distance_angstrom": 3.11, "interaction_energy_kj_per_mol": -12}
{"distance_angstrom": 3.31, "interaction_energy_kj_per_mol": -19}
{"distance_angstrom": 3.51, "interaction_energy_kj_per_mol": -21}
{"distance_angstrom": 3.71, "interaction_energy_kj_per_mol": -20}
{"distance_angstrom": 3.91, "interaction_energy_kj_per_mol": -18}
{"distance_angstrom": 4.21, "interaction_energy_kj_per_mol": -14}
{"distance_angstrom": 4.51, "interaction_energy_kj_per_mol": -11}
{"distance_angstrom": 5.01, "interaction_energy_kj_per_mol": -6}
{"distance_angstrom": 5.51, "interaction_energy_kj_per_mol": -4}
{"distance_angstrom": 6.51, "interaction_energy_kj_per_mol": -2}
{"distance_angstrom": 7.51, "interaction_energy_kj_per_mol": -1}
{"distance_angstrom": 9.51, "interaction_energy_kj_per_mol": 0}